## Heats of reaction (computed, isolated molecules, 298.15 K, from a machine-learned potential, ±0.6 kcal/mol)

reaction                                                        reaction enthalpy (kcal/mol)
C=C(C)CCCC(N)=O + Cl (hydrogen chloride) -> CC(C)(Cl)CCCC(N)=O  -17.6
C=C(C)CCCC(N)=O + BrBr (bromine) -> CC(Br)(CBr)CCCC(N)=O        -29.2
C=C(C)CCCC1CO1 + O (water) -> CC(C)(O)CCCC1CO1                  -12.4
C=C(C)CCCC1CO1 + BrBr (bromine) -> CC(Br)(CBr)CCCC1CO1          -30.2
C=C(C)CCCCC + Br (hydrogen bromide) -> CCCCCC(C)CBr             -14.8
C=C(C)CCCCC + [H][H] (hydrogen) -> CCCCCC(C)C                   -27.9